Deprotonation enthalpies, calculated (gas phase, 298.15 K, ±2 kJ/mol)

**C=CCNC(=O)CC(C)(C)C**

ion formed,atom,deprotonation enthalpy (kJ/mol)
C=CC[N-]C(=O)CC(C)(C)C,N,1488.0
C=CCNC(=O)[CH-]C(C)(C)C,C,1554.3

**Nc1ccc(C2C=C(CO)C2)cc1**

ion formed,atom,deprotonation enthalpy (kJ/mol)
[NH-]c1ccc(C2C=C(CO)C2)cc1,N,1525.7
Nc1ccc(C2C=C(C[O-])C2)cc1,O,1556.0

**O=C(CCc1ccccc1)CCc1ccccc1**

ion formed,atom,deprotonation enthalpy (kJ/mol)
O=C([CH-]Cc1ccccc1)CCc1ccccc1,C,1488.7

**O=[N+]([O-])NC(=S)NC(F)(F)F**

ion formed,atom,deprotonation enthalpy (kJ/mol)
O=[N+]([O-])[N-]C(=S)NC(F)(F)F,N,1314.9
O=[N+]([O-])NC(=S)[N-]C(F)(F)F,N,1326.8

**O=C(C=CCC1CC1)CC1CC1**

ion formed,atom,deprotonation enthalpy (kJ/mol)
O=C(C=CCC1CC1)[CH-]C1CC1,C,1503.2

**C=Cc1c(SC)ccc(C(C)=O)c1C=Nc1cc(O)ncn1**

ion formed,atom,deprotonation enthalpy (kJ/mol)
C=Cc1c(SC)ccc(C(C)=O)c1C=Nc1cc([O-])ncn1,O,1392.2
C=Cc1c(SC)ccc(C([CH2-])=O)c1C=Nc1cc(O)ncn1,C,1477.6

**CC(=O)Nc1ccc2cc(Cl)oc2c1**

ion formed,atom,deprotonation enthalpy (kJ/mol)
CC(=O)[N-]c1ccc2cc(Cl)oc2c1,N,1438.1
[CH2-]C(=O)Nc1ccc2cc(Cl)oc2c1,C,1522.6

**C=C(C)C(C)C=O**

ion formed,atom,deprotonation enthalpy (kJ/mol)
C=C(C)[C-](C)C=O,C,1465.1

**C=CC1CCC(=O)C(C(F)(F)F)C1**

ion formed,atom,deprotonation enthalpy (kJ/mol)
C=CC1CCC(=O)[C-](C(F)(F)F)C1,C,1462.7
C=CC1C[CH-]C(=O)C(C(F)(F)F)C1,C,1498.2